Geometry (calculated, gas phase, Å, at the energy minimum)

CO[C@H]1C[C@H]([C@@H](F)CO)CC[C@@H]1C(=O)N(C)[C@@H]1C[C@H](F)CS1, C15H25F2NO3S

47
CO[C@H]1C[C@H]([C@@H](F)CO)CC[C@@H]1C(=O)N(C)[C@@H]1C[C@H](F)CS1
C 2.7157 -2.4274 0.2518
O 2.4791 -1.0604 0.5103
C 1.1913 -0.6235 0.1036
C 0.0620 -1.3201 0.8517
C 0.1459 -1.0807 2.3563
C -0.9671 -1.8262 3.0621
F -0.8173 -3.2008 2.7931
C -0.9966 -1.6923 4.5669
O 0.2339 -2.0481 5.1642
C 0.0741 0.4176 2.6425
C 1.1327 1.1906 1.8589
C 1.1732 0.8884 0.3582
C 0.0103 1.5225 -0.3884
O -1.0266 1.8363 0.1906
N 0.1250 1.6999 -1.7364
C 1.3247 1.4319 -2.5132
C -1.0584 2.3075 -2.3618
C -2.1925 1.3046 -2.5835
C -1.9740 0.6404 -3.9209
F -0.9232 -0.2737 -3.8123
C -1.5850 1.7133 -4.9211
S -0.7548 3.0455 -3.9907
H 3.7759 -2.5997 0.4132
H 2.1444 -3.0754 0.9202
H 2.4642 -2.6796 -0.7834
H 1.0749 -0.8280 -0.9692
H 0.0661 -2.3863 0.6292
H -0.8854 -0.9205 0.4761
H 1.0965 -1.4697 2.7292
H -1.9390 -1.5341 2.6536
H -1.8132 -2.3094 4.9513
H -1.1951 -0.6586 4.8414
H 0.4162 -2.9574 4.9170
H -0.9157 0.7916 2.3766
H 0.2325 0.6022 3.7056
H 2.1163 0.9392 2.2591
H 0.9826 2.2604 2.0034
H 2.1088 1.2877 -0.0328
H 1.8252 2.3572 -2.7965
H 1.0683 0.8850 -3.4155
H 2.0094 0.8246 -1.9351
H -1.3933 3.0972 -1.6956
H -2.2380 0.5838 -1.7702
H -3.1385 1.8473 -2.6197
H -2.8410 0.0736 -4.2583
H -0.9234 1.3015 -5.6790
H -2.4710 2.1220 -5.4024

Rotational constants (GHz): 0.510, 0.124, 0.122

OB(O)C(=S)CC1CC1, C5H9BO2S

18
OB(O)C(=S)CC1CC1
O 2.4490 0.0163 -0.8884
B 2.2159 -0.1563 0.4389
O 3.1565 0.1642 1.3552
C 0.8078 -0.7566 0.8741
S 0.5388 -1.0288 2.4584
C -0.2400 -1.0081 -0.1696
C -0.8079 0.3092 -0.6575
C -1.8468 0.9925 0.1821
C -2.2336 0.3529 -1.1246
H 3.3261 0.3687 -1.0565
H 2.8268 -0.0344 2.2414
H 0.2094 -1.5400 -1.0115
H -1.0413 -1.6171 0.2495
H -0.1061 0.9432 -1.1810
H -2.1470 0.4927 1.0922
H -1.8354 2.0701 0.2363
H -2.7975 -0.5672 -1.0844
H -2.4747 0.9989 -1.9547

Rotational constants (GHz): 1.902, 0.949, 0.715

CC(C)(C)/C=N/OC(=O)Cc1ccccc1, C13H17NO2

33
CC(C)(C)/C=N/OC(=O)Cc1ccccc1
C 0.9897 2.5791 -0.5881
C -0.1719 2.3284 0.3794
C -0.8737 3.6526 0.6910
C 0.3483 1.6921 1.6620
C -1.1544 1.4392 -0.3243
N -1.4295 0.2817 0.1236
O -2.3822 -0.3341 -0.7328
C -2.5159 -1.6773 -0.5232
O -3.3441 -2.2549 -1.1685
C -1.5791 -2.3391 0.4568
C -0.1561 -2.3632 -0.0519
C 0.9057 -2.0952 0.8087
C 2.2176 -2.1365 0.3500
C 2.4815 -2.4419 -0.9810
C 1.4267 -2.7104 -1.8462
C 0.1157 -2.6736 -1.3834
H 1.7044 3.2664 -0.1350
H 0.6380 3.0223 -1.5207
H 1.5054 1.6476 -0.8218
H -0.1665 4.3473 1.1444
H -1.6998 3.5020 1.3855
H -1.2673 4.1141 -0.2156
H -0.4653 1.4902 2.3574
H 1.0545 2.3709 2.1412
H 0.8559 0.7520 1.4517
H -1.6191 1.7978 -1.2417
H -1.9572 -3.3521 0.5820
H -1.6163 -1.8217 1.4124
H 0.7018 -1.8465 1.8422
H 3.0319 -1.9290 1.0302
H 3.5002 -2.4731 -1.3403
H 1.6224 -2.9509 -2.8817
H -0.7015 -2.8843 -2.0622

Rotational constants (GHz): 0.649, 0.406, 0.295

C=C[C@H]1C(=O)N[C@@H]1S, C5H7NOS

15
C=C[C@H]1C(=O)N[C@@H]1S
C -1.4683 1.1204 -1.7943
C -0.5450 1.0841 -0.8355
C 0.0041 -0.1730 -0.2644
C 1.5467 -0.2502 -0.1570
O 2.4624 -0.2324 -0.9306
N 1.4796 -0.3296 1.2103
C 0.0292 -0.2833 1.2908
S -0.7935 -1.6855 2.0689
H -1.8353 2.0583 -2.1836
H -1.8751 0.2108 -2.2150
H -0.1471 2.0101 -0.4340
H -0.4251 -1.0526 -0.7410
H 2.1853 -0.4586 1.9164
H -0.3591 0.5974 1.8014
H -0.2588 -2.6158 1.2677

Rotational constants (GHz): 2.129, 1.362, 0.913